## Conformers of NC(=O)c1cc(Br)n[nH]1 (calculated, gas phase, atoms numbered as in the SMILES, hydrogens last, ±0.4 kJ/mol)

conformer: shape | ΔE (kJ/mol)
- 1: H10-N1-C2-O3 177°; N1-C2-C4-C5 0° | 0.00
- 2: H10-N1-C2-O3 -150°; N1-C2-C4-C5 -159° | 17.73